Computed effects of one substituent (gas phase, 298.15 K, from a machine-learned potential, ±0.6 kcal/mol)

**Addition of methanol to the carbonyl group with CO**

substituent: molecule | product | reaction enthalpy (kcal/mol)
- H: C=C(C)CC(=O)CCO | C=C(C)CC(O)(CCO)OC | -7.9
- phenyl: C=C(C)CC(=O)CC(O)c1ccccc1 | C=C(C)CC(O)(CC(O)c1ccccc1)OC | -7.7
- methoxy: C=C(C)CC(=O)CC(O)OC | C=C(C)CC(O)(CC(O)OC)OC | -6.9
- cyclopropyl: C=C(C)CC(=O)CC(O)C1CC1 | C=C(C)CC(O)(CC(O)C1CC1)OC | -6.9
- 4-cyanophenyl: C=C(C)CC(=O)CC(O)c1ccc(C#N)cc1 | C=C(C)CC(O)(CC(O)c1ccc(C#N)cc1)OC | -6.6
- hydroxymethyl: C=C(C)CC(=O)CC(O)CO | C=C(C)CC(O)(CC(O)CO)OC | -5.9

**Proton affinity**

substituent: molecule | product | proton affinity (kcal/mol)
- hydroxy: Oc1ccc2ccc(Br)nc2c1 | Oc1ccc2ccc(Br)[nH+]c2c1 | 223.7
- ethyl: CCc1ccc2ccc(Br)nc2c1 | CCc1ccc2ccc(Br)[nH+]c2c1 | 224.8
- isopropyl: CC(C)c1ccc2ccc(Br)nc2c1 | CC(C)c1ccc2ccc(Br)[nH+]c2c1 | 225.2
- methoxy: COc1ccc2ccc(Br)nc2c1 | COc1ccc2ccc(Br)[nH+]c2c1 | 225.6
- tert-butyl: CC(C)(C)c1ccc2ccc(Br)nc2c1 | CC(C)(C)c1ccc2ccc(Br)[nH+]c2c1 | 225.8
- cyclopropyl: Brc1ccc2ccc(C3CC3)cc2n1 | Brc1ccc2ccc(C3CC3)cc2[nH+]1 | 226.3
- aminomethyl: NCc1ccc2ccc(Br)nc2c1 | NCc1ccc2ccc(Br)[nH+]c2c1 | 226.5
- acetamido: CC(=O)Nc1ccc2ccc(Br)nc2c1 | CC(=O)Nc1ccc2ccc(Br)[nH+]c2c1 | 228.0